Calculated proton affinity by substituent (isolated molecules, 298.15 K, ±0.6 kcal/mol)

| substituent | molecule | product | proton affinity (kcal/mol) |
| --- | --- | --- | --- |
| isopropenyl | C=C(C)C(CN)Cc1ccc(C)cc1 | C=C(C)C(C[NH3+])Cc1ccc(C)cc1 | 229.3 |
| propargyl | C#CCC(CN)Cc1ccc(C)cc1 | C#CCC(C[NH3+])Cc1ccc(C)cc1 | 230.7 |
| acetoxy | CC(=O)OC(CN)Cc1ccc(C)cc1 | CC(=O)OC(C[NH3+])Cc1ccc(C)cc1 | 231.2 |
| hydroxy | Cc1ccc(CC(O)CN)cc1 | Cc1ccc(CC(O)C[NH3+])cc1 | 229.9 |
| H | Cc1ccc(CCCN)cc1 | Cc1ccc(CCC[NH3+])cc1 | 229.2 |